Conformers of Cc1ccc(CN(C=O)CC(C)(C)C)cc1, calculated (isolated molecules, atoms numbered as in the SMILES, hydrogens last, ±0.004 eV):

conformer,shape,relative energy (eV)
1,C4-C5-C6-N7 -67°; C5-C6-N7-C8 98°; C6-N7-C8-O9 6°; C6-N7-C10-C11 -96°; N7-C10-C11-C12 177°,0.000
2,C4-C5-C6-N7 -132°; C5-C6-N7-C8 -104°; C6-N7-C8-O9 171°; C6-N7-C10-C11 96°; N7-C10-C11-C12 -59°,0.001
3,C4-C5-C6-N7 108°; C5-C6-N7-C8 94°; C6-N7-C8-O9 6°; C6-N7-C10-C11 -96°; N7-C10-C11-C12 -64°,0.002
4,C4-C5-C6-N7 -54°; C5-C6-N7-C8 106°; C6-N7-C8-O9 -171°; C6-N7-C10-C11 -96°; N7-C10-C11-C12 59°,0.003
5,C4-C5-C6-N7 61°; C5-C6-N7-C8 -100°; C6-N7-C8-O9 -6°; C6-N7-C10-C11 96°; N7-C10-C11-C12 -57°,0.003